# Calculated tautomeric equilibria (isolated molecules, 298.15 K, from a machine-learned potential, ±0.3 kcal/mol)

| tautomer A | tautomer B | ΔH (A to B) (kcal/mol) | ΔG (A to B) (kcal/mol) |
| --- | --- | --- | --- |
| CCCNC=[N+]([O-])O | CCCNC[N+](=O)[O-] | -11.4 | -10.9 |
| CCNC=C(C)O | CCNCC(C)=O | -6.0 | -7.0 |
| C=C(O)CNCC | CCNCC(C)=O | -10.2 | -11.2 |
| C=C(O)NCNCC | CCNCNC(C)=O | -22.9 | -24.6 |
| CCNCN=C(C)O | CCNCNC(C)=O | -9.5 | -10.8 |
| CCNC=[N+]([O-])O | CCNC[N+](=O)[O-] | -11.3 | -10.9 |